Interaction energies, computed (isolated molecules, molecules kept rigid in the shapes that they have in contact, zero with the same shapes far apart, ±0.4 kJ/mol)

Oc1ccno1 and dimethylamine, CNC, H···N

distance (Å): interaction energy (kJ/mol)
- 1.30: -21
- 1.50: -57
- 1.70: -65
- 1.90: -61
- 2.10: -53
- 2.40: -40
- 2.70: -29
- 3.20: -18
- 3.70: -11
- 4.70: -5
- 5.70: -3
- 7.70: -1

CC(C)C=S and uracil, O=c1cc[nH]c(=O)[nH]1, S···H

- 1.96: -19
- 2.16: -37
- 2.36: -41
- 2.56: -39
- 2.76: -34
- 3.06: -26
- 3.36: -20
- 3.86: -13
- 4.36: -8
- 5.36: -4
- 6.36: -2
- 8.36: -1

C1COCO1 and dimethyl ether, COC, C···O

- 2.83: -7
- 3.03: -16
- 3.23: -19
- 3.43: -17
- 3.63: -15
- 3.93: -11
- 4.23: -8
- 4.73: -5
- 5.23: -3
- 6.23: -1
- 7.23: -1
- 9.23: 0

FC(F)(F)CBr and trimethylamine, CN(C)C, Br···C

- 3.68: -13
- 3.88: -23
- 4.08: -26
- 4.28: -24
- 4.48: -21
- 4.78: -17
- 5.08: -12
- 5.58: -8
- 6.08: -5
- 7.08: -2
- 8.08: -1
- 10.08: 0

C[C@@H](Br)N=O and ethylene, C=C, Br···C

- 3.52: -6
- 3.72: -9
- 3.92: -10
- 4.12: -10
- 4.32: -9
- 4.62: -7
- 4.92: -5
- 5.42: -3
- 5.92: -2
- 6.92: -1
- 7.92: 0
- 9.92: 0

O=CBr and hydrogen fluoride, F, O···H

- 1.42: 0
- 1.62: -20
- 1.82: -24
- 2.02: -22
- 2.22: -19
- 2.52: -13
- 2.82: -9
- 3.32: -5
- 3.82: -3
- 4.82: -1
- 5.82: 0
- 7.82: 0